Calculated positions (Å) and forces (kcal/mol/Å, ±0.2), one bond to hydrogen stretched or pressed. Atoms in the order of the SMILES, hydrogens last

molecule	bond	relaxed length (Å)	length (Å)	force on H, away from its neighbour (kcal/mol/Å)	energy above the relaxed shape (kcal/mol)
C#C/C=C/[C@H]1C[C@@H]1C	C8–H16	1.090	1.308	-90.3	12.1
N#CCC[C@H](C#N)c1ccccc1	C9–H19	1.083	1.300	-96.1	12.8
CN(C)[C@H](C#N)CS(C)(=O)=O	C1–H14	1.098	1.427	-95.1	21.4
CC(=O)N[SiH2]OCC=O	C1–H11	1.089	1.306	-92.0	12.3
Clc1ccc([C@H]2CC=CCC2)cc1	C13–H26	1.081	1.405	-111.2	24.3
CC(=O)/C=C\C(C)C	C7–H17	1.089	0.957	148.8	8.6
COc1ccc([C@H]2CCC=C2CO)cc1	O13–H29	0.962	1.154	-117.6	14.1

C#C/C=C/[C@H]1C[C@@H]1C

18
positions, forces
C 1.196 4.293 0.089 0.0 -1.9 -0.1
C 1.129 3.088 0.042 0.1 1.3 0.0
C 1.080 1.663 0.009 0.0 0.7 0.2
C 0.121 0.979 -0.630 0.3 0.1 0.2
C -0.002 -0.491 -0.655 0.2 -0.1 0.0
C 0.753 -1.371 0.301 0.9 0.3 0.3
C -0.729 -1.206 0.462 2.5 -3.9 -5.9
C -1.652 -2.348 0.139 27.3 -38.8 -59.1
H 1.249 5.352 0.124 0.0 0.5 0.0
H 1.869 1.139 0.532 0.1 -0.2 0.0
H -0.642 1.537 -1.162 -0.1 0.1 0.0
H -0.182 -0.910 -1.638 -0.4 -0.1 0.2
H 1.111 -2.318 -0.076 -0.6 0.2 0.1
H 1.399 -0.902 1.028 -0.2 0.0 0.0
H -1.035 -0.567 1.278 -1.3 -0.2 0.7
H -1.196 -3.031 -0.879 -31.6 46.9 70.4
H -1.744 -3.030 0.984 1.8 -2.7 -3.3
H -2.649 -1.991 -0.118 1.1 -2.2 -3.8

N#CCC[C@H](C#N)c1ccccc1

23
positions, forces
N 1.608 -3.191 -1.072 0.3 0.6 0.1
C 1.891 -2.123 -0.729 0.0 -0.9 -0.4
C 2.190 -0.749 -0.325 0.4 0.1 -0.4
C 1.583 0.269 -1.291 0.4 0.1 0.0
C 0.057 0.116 -1.431 0.2 0.5 -0.6
C -0.429 1.135 -2.368 -0.3 0.9 -0.5
N -0.776 1.967 -3.093 0.3 -0.7 0.4
C -0.653 0.212 -0.097 1.1 -4.8 -3.4
C -1.097 -0.947 0.534 8.9 -75.8 -38.6
C -1.695 -0.878 1.789 0.5 -5.9 -1.8
C -1.850 0.351 2.418 -0.2 1.2 0.3
C -1.412 1.512 1.790 0.6 0.8 -0.9
C -0.815 1.443 0.537 -0.9 -0.3 1.6
H 1.799 -0.601 0.681 -0.1 -0.1 0.3
H 3.271 -0.625 -0.286 -0.5 0.0 0.1
H 2.041 0.167 -2.275 0.0 0.0 0.1
H 1.808 1.269 -0.923 0.1 0.1 0.1
H -0.156 -0.860 -1.871 -0.3 -0.1 0.4
H -0.952 -2.097 -0.055 -10.5 85.0 43.5
H -2.039 -1.782 2.269 -0.1 0.3 0.1
H -2.318 0.405 3.391 0.3 -0.3 -0.4
H -1.540 2.471 2.270 -0.1 -0.2 0.0
H -0.492 2.351 0.042 0.0 -0.3 -0.3

CN(C)[C@H](C#N)CS(C)(=O)=O

23
positions, forces
C -0.353 -1.305 1.928 29.9 32.5 55.5
N -0.372 -0.296 0.877 3.0 -5.1 15.4
C -1.185 0.844 1.277 -1.3 1.1 -0.4
C 0.980 0.066 0.486 1.4 0.0 -0.7
C 1.664 0.891 1.513 -1.5 -1.1 -0.4
N 2.136 1.545 2.342 0.7 0.9 0.4
C 1.040 0.781 -0.860 0.0 -0.1 -0.1
S 0.638 -0.292 -2.232 0.1 0.6 -1.3
C -1.122 -0.387 -2.259 0.5 0.4 0.6
O 1.158 -1.592 -1.923 0.1 -0.3 0.3
O 1.061 0.395 -3.416 -0.3 -0.3 0.7
H -1.376 -1.609 2.144 2.4 3.6 6.2
H 0.201 -2.175 1.585 4.6 2.1 5.1
H 0.236 -0.824 3.136 -39.5 -32.4 -80.2
H -0.803 1.337 2.180 0.5 -1.3 -0.3
H -1.235 1.581 0.478 0.0 -0.2 -0.5
H -2.197 0.495 1.473 0.0 0.0 0.1
H 1.547 -0.859 0.380 0.1 -0.2 0.1
H 0.405 1.663 -0.911 0.0 0.1 0.0
H 2.063 1.090 -1.079 -0.3 -0.1 0.1
H -1.460 -0.791 -1.310 -0.1 -0.1 -0.2
H -1.526 0.604 -2.449 -0.1 0.1 0.1
H -1.360 -1.053 -3.085 -0.2 -0.5 -0.4

CC(=O)N[SiH2]OCC=O

18
positions, forces
C 1.834 -1.759 0.815 69.2 -9.0 -35.4
C 1.218 -0.441 0.443 4.3 1.0 -4.4
O 0.741 0.328 1.265 0.4 -2.0 0.7
N 1.176 -0.125 -0.887 -1.1 0.0 0.2
Si 0.317 1.308 -1.378 0.4 0.2 -0.2
O -1.291 1.248 -1.123 -0.1 -0.1 0.2
C -1.931 1.169 0.118 -0.7 0.5 -0.3
C -2.126 -0.247 0.594 -0.5 0.4 0.5
O -1.752 -1.229 0.007 0.5 -0.8 -0.3
H 1.162 -2.558 0.502 3.6 -1.2 -2.4
H 2.983 -1.927 0.217 -81.0 11.5 42.1
H 1.964 -1.802 1.891 4.2 -0.5 -1.3
H 1.477 -0.833 -1.537 0.4 0.2 0.6
H 0.485 1.374 -2.834 -0.1 0.1 0.1
H 0.901 2.466 -0.687 0.0 -0.3 -0.1
H -2.921 1.627 0.033 0.3 -0.3 0.1
H -1.385 1.699 0.905 0.0 0.1 0.1
H -2.661 -0.323 1.558 0.1 0.1 -0.1

Clc1ccc([C@H]2CC=CCC2)cc1

26
positions, forces
Cl -0.561 5.444 -0.203 -0.7 -0.4 0.1
C -0.489 3.714 -0.133 6.3 8.4 -0.8
C -1.661 2.986 0.005 0.9 -2.7 -0.2
C -1.590 1.597 0.058 -0.7 -0.1 0.3
C -0.371 0.928 -0.022 -2.3 1.2 0.1
C -0.313 -0.577 0.030 0.8 -0.1 0.0
C 0.145 -1.170 -1.304 0.5 -0.4 -0.7
C 0.407 -2.646 -1.206 0.2 0.3 0.7
C 0.531 -3.292 -0.046 0.0 0.2 0.1
C 0.460 -2.607 1.289 0.1 -0.2 -0.4
C 0.588 -1.095 1.153 0.3 0.3 0.3
C 0.791 1.690 -0.160 8.7 2.2 -0.8
C 0.742 3.076 -0.215 80.7 50.5 -9.3
H -2.609 3.498 0.067 0.2 0.4 0.0
H -2.504 1.027 0.165 0.3 0.1 0.0
H -1.326 -0.943 0.226 -0.2 0.2 0.1
H -0.608 -0.977 -2.071 -0.2 0.1 0.0
H 1.052 -0.657 -1.641 0.0 0.1 0.0
H 0.496 -3.198 -2.134 -0.1 -0.1 -0.3
H 0.699 -4.362 -0.051 -0.1 -0.2 0.0
H -0.486 -2.860 1.779 -0.2 0.1 0.0
H 1.246 -2.993 1.939 0.1 0.0 0.1
H 1.627 -0.841 0.921 -0.4 0.0 0.1
H 0.339 -0.602 2.093 0.0 -0.1 -0.1
H 1.754 1.200 -0.223 -0.8 -0.1 0.0
H 1.915 3.837 -0.350 -93.3 -59.6 10.7

CC(=O)/C=C\C(C)C

20
positions, forces
C 0.183 2.412 -2.362 0.3 -0.6 -0.4
C 0.348 1.211 -1.463 -0.6 0.9 -0.2
O 1.415 0.636 -1.364 0.5 -0.3 0.0
C -0.872 0.787 -0.735 0.3 -0.7 0.7
C -0.900 -0.056 0.308 0.1 0.6 -0.2
C 0.251 -0.752 0.966 0.3 -2.9 -0.4
C 0.010 -0.855 2.469 14.9 -128.7 -57.5
C 0.429 -2.140 0.346 -0.4 0.1 -0.5
H -0.194 3.261 -1.792 -0.2 0.2 0.2
H 1.134 2.663 -2.820 -0.1 0.0 0.0
H -0.553 2.191 -3.137 0.2 0.1 0.3
H -1.802 1.225 -1.075 -0.3 0.1 -0.2
H -1.876 -0.273 0.736 -0.2 -0.1 0.0
H 1.161 -0.186 0.778 0.1 0.3 -0.1
H -0.893 -1.434 2.677 1.0 -1.9 -1.1
H 0.847 -1.354 2.957 -0.3 -2.0 -1.3
H -0.094 0.010 2.866 -16.0 134.7 61.1
H -0.479 -2.736 0.466 0.6 0.4 0.0
H 0.655 -2.059 -0.715 0.0 -0.1 -0.2
H 1.246 -2.669 0.836 -0.2 0.1 0.1

COc1ccc([C@H]2CCC=C2CO)cc1

31
positions, forces
C 3.757 0.777 3.220 -0.2 0.4 -0.4
O 2.402 0.380 3.305 0.3 0.0 0.6
C 1.744 0.191 2.131 0.2 0.0 -0.8
C 0.408 -0.207 2.240 -0.3 0.0 -0.8
C -0.346 -0.422 1.101 0.8 0.3 0.7
C 0.202 -0.252 -0.177 -0.9 0.1 0.2
C -0.634 -0.476 -1.410 -0.2 0.2 -0.3
C -1.120 -1.927 -1.605 0.0 -0.3 0.0
C -2.471 -1.809 -2.330 -0.2 -0.1 0.2
C -2.927 -0.427 -1.947 -0.5 -0.4 -0.4
C -1.936 0.304 -1.434 0.3 0.4 0.5
C -2.000 1.723 -0.967 4.1 -2.7 3.6
O -0.941 2.512 -1.495 98.1 -27.6 50.0
C 1.529 0.147 -0.264 0.5 0.3 -0.4
C 2.309 0.369 0.874 0.1 0.2 0.4
H 4.354 0.027 2.699 0.1 0.0 0.0
H 3.854 1.737 2.710 0.1 -0.4 0.3
H 4.107 0.873 4.242 -0.2 0.0 0.0
H -0.014 -0.334 3.226 -0.1 -0.1 0.4
H -1.382 -0.723 1.200 -0.2 -0.1 -0.1
H -0.040 -0.163 -2.275 -0.1 0.1 0.0
H -0.394 -2.540 -2.136 0.1 0.0 0.0
H -1.277 -2.374 -0.623 -0.1 0.0 0.0
H -2.354 -1.880 -3.415 0.1 0.0 -0.2
H -3.171 -2.591 -2.035 0.0 0.0 0.1
H -3.930 -0.060 -2.125 0.1 0.0 0.0
H -2.927 2.186 -1.298 0.1 1.0 -0.9
H -1.980 1.758 0.126 -0.9 -0.4 0.2
H 0.029 2.189 -0.960 -101.0 29.5 -52.8
H 1.977 0.287 -1.241 0.0 -0.2 0.0
H 3.337 0.676 0.759 -0.1 -0.1 0.0